Bond strengths, computed (isolated molecules, 298.15 K, machine-learned potential, ±2 kJ/mol):

C=Cc1cc2ccc(Br)cc2o1

| bond | radicals formed | bond dissociation enthalpy (kJ/mol) |
| --- | --- | --- |
| C-C | [CH]=C + Brc1ccc2c[c]oc2c1 | 530.7 |
| C-Br | C=Cc1cc2cc[c]cc2o1 + [Br] | 343.4 |
| C-H | [CH]=Cc1cc2ccc(Br)cc2o1 + [H] | 472.8 |
| C-H | C=[C]c1cc2ccc(Br)cc2o1 + [H] | 434.8 |
| C-H | C=Cc1[c]c2ccc(Br)cc2o1 + [H] | 503.9 |
| C-H | C=Cc1cc2[c]cc(Br)cc2o1 + [H] | 475.3 |
| C-H | C=Cc1cc2c[c]c(Br)cc2o1 + [H] | 478.9 |
| C-H | C=Cc1cc2ccc(Br)[c]c2o1 + [H] | 486.5 |

C=Cc1cc2ccc(C#N)cc2o1

| bond | radicals formed | bond dissociation enthalpy (kJ/mol) |
| --- | --- | --- |
| C-C | [CH]=C + N#Cc1ccc2c[c]oc2c1 | 531.6 |
| C-C | C=Cc1cc2cc[c]cc2o1 + [C]#N | 561.7 |
| C-H | [CH]=Cc1cc2ccc(C#N)cc2o1 + [H] | 473.2 |
| C-H | C=[C]c1cc2ccc(C#N)cc2o1 + [H] | 434.3 |
| C-H | C=Cc1[c]c2ccc(C#N)cc2o1 + [H] | 504.9 |
| C-H | C=Cc1cc2[c]cc(C#N)cc2o1 + [H] | 477.4 |
| C-H | C=Cc1cc2c[c]c(C#N)cc2o1 + [H] | 481.0 |
| C-H | C=Cc1cc2ccc(C#N)[c]c2o1 + [H] | 489.0 |

C=Cc1cc2ccc(C(=O)O)cc2o1

| bond | radicals formed | bond dissociation enthalpy (kJ/mol) |
| --- | --- | --- |
| C-C | [CH]=C + O=C(O)c1ccc2c[c]oc2c1 | 530.0 |
| C-C | C=Cc1cc2cc[c]cc2o1 + O=[C]O | 450.8 |
| C-O | C=Cc1cc2ccc([C]=O)cc2o1 + [OH] | 457.6 |
| C-H | [CH]=Cc1cc2ccc(C(=O)O)cc2o1 + [H] | 472.9 |
| C-H | C=[C]c1cc2ccc(C(=O)O)cc2o1 + [H] | 434.3 |
| C-H | C=Cc1[c]c2ccc(C(=O)O)cc2o1 + [H] | 504.1 |
| C-H | C=Cc1cc2[c]cc(C(=O)O)cc2o1 + [H] | 476.4 |
| C-H | C=Cc1cc2c[c]c(C(=O)O)cc2o1 + [H] | 478.5 |
| O-H | C=Cc1cc2ccc(C([O])=O)cc2o1 + [H] | 457.4 |
| C-H | C=Cc1cc2ccc(C(=O)O)[c]c2o1 + [H] | 486.2 |

C=Cc1cc2ccc(C(=O)OC)cc2o1

| bond | radicals formed | bond dissociation enthalpy (kJ/mol) |
| --- | --- | --- |
| C-C | [CH]=C + COC(=O)c1ccc2c[c]oc2c1 | 529.6 |
| C-C | C=Cc1cc2cc[c]cc2o1 + CO[C]=O | 454.4 |
| C-O | C=Cc1cc2ccc([C]=O)cc2o1 + C[O] | 419.6 |
| C-O | C=Cc1cc2ccc(C([O])=O)cc2o1 + [CH3] | 365.5 |
| C-H | [CH]=Cc1cc2ccc(C(=O)OC)cc2o1 + [H] | 472.8 |
| C-H | C=[C]c1cc2ccc(C(=O)OC)cc2o1 + [H] | 434.2 |
| C-H | C=Cc1[c]c2ccc(C(=O)OC)cc2o1 + [H] | 503.8 |
| C-H | C=Cc1cc2[c]cc(C(=O)OC)cc2o1 + [H] | 476.0 |
| C-H | C=Cc1cc2c[c]c(C(=O)OC)cc2o1 + [H] | 477.8 |
| C-H | [CH2]OC(=O)c1ccc2cc(C=C)oc2c1 + [H] | 414.7 |
| C-H | C=Cc1cc2ccc(C(=O)OC)[c]c2o1 + [H] | 485.5 |

C=Cc1cc2ccc(C)cc2o1

| bond | radicals formed | bond dissociation enthalpy (kJ/mol) |
| --- | --- | --- |
| C-C | [CH]=C + Cc1ccc2c[c]oc2c1 | 528.9 |
| C-C | C=Cc1cc2cc[c]cc2o1 + [CH3] | 432.4 |
| C-H | [CH]=Cc1cc2ccc(C)cc2o1 + [H] | 472.3 |
| C-H | C=[C]c1cc2ccc(C)cc2o1 + [H] | 434.3 |
| C-H | C=Cc1[c]c2ccc(C)cc2o1 + [H] | 502.5 |
| C-H | C=Cc1cc2[c]cc(C)cc2o1 + [H] | 473.9 |
| C-H | C=Cc1cc2c[c]c(C)cc2o1 + [H] | 472.6 |
| C-H | [CH2]c1ccc2cc(C=C)oc2c1 + [H] | 368.3 |
| C-H | C=Cc1cc2ccc(C)[c]c2o1 + [H] | 480.8 |

C=Cc1cc2ccc(C3CC3)cc2o1

| bond | radicals formed | bond dissociation enthalpy (kJ/mol) |
| --- | --- | --- |
| C-C | [CH]=C + [c]1cc2ccc(C3CC3)cc2o1 | 529.5 |
| C-C | C=Cc1cc2cc[c]cc2o1 + [CH]1CC1 | 471.8 |
| C-H | [CH]=Cc1cc2ccc(C3CC3)cc2o1 + [H] | 472.4 |
| C-H | C=[C]c1cc2ccc(C3CC3)cc2o1 + [H] | 433.5 |
| C-H | C=Cc1[c]c2ccc(C3CC3)cc2o1 + [H] | 502.6 |
| C-H | C=Cc1cc2[c]cc(C3CC3)cc2o1 + [H] | 473.9 |
| C-H | C=Cc1cc2c[c]c(C3CC3)cc2o1 + [H] | 471.1 |
| C-H | C=Cc1cc2ccc([C]3CC3)cc2o1 + [H] | 402.0 |
| C-H | C=Cc1cc2ccc(C3[CH]C3)cc2o1 + [H] | 452.1 |
| C-H | C=Cc1cc2ccc(C3CC3)[c]c2o1 + [H] | 479.5 |

C=Cc1cc2ccc(C=O)cc2o1

| bond | radicals formed | bond dissociation enthalpy (kJ/mol) |
| --- | --- | --- |
| C-C | [CH]=C + O=Cc1ccc2c[c]oc2c1 | 530.4 |
| C-C | C=Cc1cc2cc[c]cc2o1 + [CH]=O | 419.0 |
| C-H | [CH]=Cc1cc2ccc(C=O)cc2o1 + [H] | 473.0 |
| C-H | C=[C]c1cc2ccc(C=O)cc2o1 + [H] | 434.0 |
| C-H | C=Cc1[c]c2ccc(C=O)cc2o1 + [H] | 504.2 |
| C-H | C=Cc1cc2[c]cc(C=O)cc2o1 + [H] | 475.7 |
| C-H | C=Cc1cc2c[c]c(C=O)cc2o1 + [H] | 476.6 |
| C-H | C=Cc1cc2ccc([C]=O)cc2o1 + [H] | 380.6 |
| C-H | C=Cc1cc2ccc(C=O)[c]c2o1 + [H] | 484.7 |

C=Cc1cc2ccc(CN)cc2o1

| bond | radicals formed | bond dissociation enthalpy (kJ/mol) |
| --- | --- | --- |
| C-C | [CH]=C + NCc1ccc2c[c]oc2c1 | 528.9 |
| C-C | C=Cc1cc2cc[c]cc2o1 + [CH2]N | 399.8 |
| C-N | [CH2]c1ccc2cc(C=C)oc2c1 + [NH2] | 300.5 |
| C-H | [CH]=Cc1cc2ccc(CN)cc2o1 + [H] | 473.0 |
| C-H | C=[C]c1cc2ccc(CN)cc2o1 + [H] | 435.2 |
| C-H | C=Cc1[c]c2ccc(CN)cc2o1 + [H] | 502.4 |
| C-H | C=Cc1cc2[c]cc(CN)cc2o1 + [H] | 474.1 |
| C-H | C=Cc1cc2c[c]c(CN)cc2o1 + [H] | 473.0 |
| C-H | C=Cc1cc2ccc([CH]N)cc2o1 + [H] | 330.0 |
| N-H | C=Cc1cc2ccc(C[NH])cc2o1 + [H] | 417.9 |
| C-H | C=Cc1cc2ccc(CN)[c]c2o1 + [H] | 480.8 |